# Isomers (calculated, gas phase, 298.15 K)

## C4H12N2Si (±1.4 kJ/mol)

isomer	relative enthalpy (kJ/mol)
CN(C)[C@H]1C[N@]1[SiH3]	0.0
CN(C)[N@]1C[C@@H]1[SiH3]	124.1

## C6H6FNO2S (±0.9 kJ/mol)

isomer	relative enthalpy (kJ/mol)
COc1scc(F)c1/C=N/O	0.0
COc1scc(F)c1/C=N\O	9.1

## C15H26N2OS (±3 kJ/mol)

isomer	relative enthalpy (kJ/mol)
O=C(N[C@H]1CCCS1)[C@@]12CCCCC[C@@H]1CNCC2	0.0
O=C(N[C@H]1SC[C@@H]2CCC[C@@H]21)C1CCCNCCC1	30.5
CN[C@]12CSCC[C@H]1CCC[C@@H]1C[C@@H](C(C)=O)N[C@H]12	76.9
C1C[C@H]2CNC[C@H](O[C@@H]3SCN[C@H]4CCC[C@@H]43)[C@H]2C1	94.4
C(=N\[C@H]1CC[C@H]2CCCN[C@@H]2SC1)/[C@H]1CCCCO1	139.5
C(=C/[C@H]1OC[C@@H]2CCCN[C@@H]2S1)/[C@@H]1CCCNCC1	191.9
C(C[C@H]1CCN[C@H]2CCN[C@H]2O1)C[C@H]1CS[C@H]2C[C@@H]12	195.2
CC(C)(C)[C@H]1C[C@H](NN)OC[C@H]1C#C[C@@H]1CCSC1	296.7
CN[C@]1(C)[C@H]2[C@H](S[C@H]2C[C@H]2C[C@@H]3CCNC[C@@H]32)[C@H]1O	305.5